**Calculated effects of one substituent (gas phase, 298.15 K, machine-learned potential, ±0.02 eV)**

**Bond dissociation enthalpy**

substituent  molecule                  product                       bond dissociation enthalpy (eV)
acetyl       C=C(C)NC(C(C)=O)C(=O)O    C=C(C)N[CH]C(C)=O + O=[C]O    2.961
allyl        C=CCC(NC(=C)C)C(=O)O      C=CC[CH]NC(=C)C + O=[C]O      3.625
tert-butyl   C=C(C)NC(C(=O)O)C(C)(C)C  C=C(C)N[CH]C(C)(C)C + O=[C]O  3.639
chloro       C=C(C)NC(Cl)C(=O)O        C=C(C)N[CH]Cl + O=[C]O        3.681
H            C=C(C)NCC(=O)O            [CH2]NC(=C)C + O=[C]O         3.681
2-oxopropyl  C=C(C)NC(CC(C)=O)C(=O)O   C=C(C)N[CH]CC(C)=O + O=[C]O   3.687

**Hydration of the carbonyl group with O**

substituent     molecule                 product                    reaction enthalpy (eV)
2-furyl         CC(C)C(C=O)Cc1ccco1      CC(C)C(Cc1ccco1)C(O)O      -0.308
chloro          CC(C)C(C=O)CCl           CC(C)C(CCl)C(O)O           -0.304
mercapto        CC(C)C(C=O)CS            CC(C)C(CS)C(O)O            -0.275
H               CC(C)C(C)C=O             CC(C)C(C)C(O)O             -0.261
4-aminophenyl   CC(C)C(C=O)Cc1ccc(N)cc1  CC(C)C(Cc1ccc(N)cc1)C(O)O  -0.258
dihydroxyboryl  CC(C)C(C=O)CB(O)O        CC(C)C(CB(O)O)C(O)O        -0.170

**Proton affinity**

substituent                molecule                             product                                  proton affinity (eV)
cyano                      COS(=O)(=O)OCC#N                     COS(=O)(=O)[OH+]CC#N                     6.907
nitro                      COS(=O)(=O)OC[N+](=O)[O-]            COS(=O)(=O)[OH+]C[N+](=O)[O-]            7.024
fluoro                     COS(=O)(=O)OCF                       COS(=O)(=O)[OH+]CF                       7.082
chloro                     COS(=O)(=O)OCCl                      COS(=O)(=O)[OH+]CCl                      7.117
bromo                      COS(=O)(=O)OCBr                      COS(=O)(=O)[OH+]CBr                      7.131
trifluoromethoxy           COS(=O)(=O)OCOC(F)(F)F               COS(=O)(=O)[OH+]COC(F)(F)F               7.208
cyanomethyl                COS(=O)(=O)OCCC#N                    COS(=O)(=O)[OH+]CCC#N                    7.245
difluoromethyl             COS(=O)(=O)OCC(F)F                   COS(=O)(=O)[OH+]CC(F)F                   7.251
fluoromethyl               COS(=O)(=O)OCCF                      COS(=O)(=O)[OH+]CCF                      7.365
4-nitrophenyl              COS(=O)(=O)OCc1ccc([N+](=O)[O-])cc1  COS(=O)(=O)[OH+]Cc1ccc([N+](=O)[O-])cc1  7.388
4-pyridyl                  COS(=O)(=O)OCc1ccncc1                COS(=O)(=O)[OH+]Cc1ccncc1                7.479
silyl                      COS(=O)(=O)OC[SiH3]                  COS(=O)(=O)[OH+]C[SiH3]                  7.488
4-(trifluoromethyl)phenyl  COS(=O)(=O)OCc1ccc(C(F)(F)F)cc1      COS(=O)(=O)[OH+]Cc1ccc(C(F)(F)F)cc1      7.494
mercapto                   COS(=O)(=O)OCS                       COS(=O)(=O)[OH+]CS                       7.513
methyl                     CCOS(=O)(=O)OC                       CC[OH+]S(=O)(=O)OC                       7.542
dimethylphosphino          COS(=O)(=O)OCP(C)C                   COS(=O)(=O)[OH+]CP(C)C                   7.612
carboxy                    COS(=O)(=O)OCC(=O)O                  COS(=O)(=O)[OH+]CC(=O)O                  7.628
propynyl                   CC#CCOS(=O)(=O)OC                    CC#CC[OH+]S(=O)(=O)OC                    7.636
2-thienyl                  COS(=O)(=O)OCc1cccs1                 COS(=O)(=O)[OH+]Cc1cccs1                 7.639
isopropyl                  COS(=O)(=O)OCC(C)C                   COS(=O)(=O)[OH+]CC(C)C                   7.642
isopropenyl                C=C(C)COS(=O)(=O)OC                  C=C(C)C[OH+]S(=O)(=O)OC                  7.646
4-fluorophenyl             COS(=O)(=O)OCc1ccc(F)cc1             COS(=O)(=O)[OH+]Cc1ccc(F)cc1             7.656
hydroxymethyl              COS(=O)(=O)OCCO                      COS(=O)(=O)[OH+]CCO                      7.665
tert-butyl                 COS(=O)(=O)OCC(C)(C)C                COS(=O)(=O)[OH+]CC(C)(C)C                7.668
cyclobutyl                 COS(=O)(=O)OCC1CCC1                  COS(=O)(=O)[OH+]CC1CCC1                  7.678
propargyl                  C#CCCOS(=O)(=O)OC                    C#CCC[OH+]S(=O)(=O)OC                    7.698
2-furyl                    COS(=O)(=O)OCc1ccco1                 COS(=O)(=O)[OH+]Cc1ccco1                 7.712
cyclopropyl                COS(=O)(=O)OCC1CC1                   COS(=O)(=O)[OH+]CC1CC1                   7.723
4-methylphenyl             COS(=O)(=O)OCc1ccc(C)cc1             COS(=O)(=O)[OH+]Cc1ccc(C)cc1             7.730
trimethylsilyl             COS(=O)(=O)OC[Si](C)(C)C             COS(=O)(=O)[OH+]C[Si](C)(C)C             7.762